Reaction thermochemistry, calculated (isolated molecules, 298.15 K, machine-learned potential, ±4 kJ/mol):

reaction,type,heat of reaction (kJ/mol),ΔG (kJ/mol)
CC(C)(C)c1ccc2ccc(C(F)(F)F)nc2c1Cl + Cl → CC(C)(C)c1ccc2ccc(C(F)(F)F)nc2c1 + ClCl,reverse of the chlorination of the aromatic ring,93,89
CC(C)(C)c1ccc2c([N+](=O)[O-])cc(C(F)(F)F)nc2c1 + O → CC(C)(C)c1ccc2ccc(C(F)(F)F)nc2c1 + O[N+](=O)[O-],reverse of the nitration of the aromatic ring with nitric acid,102,96
CCc1ccnc(O)n1 → C=Cc1ccnc(O)n1 + [H][H],reverse of the hydrogenation of the C=C bond,120,85
C=Cc1nc(O)ncc1[N+](=O)[O-] + O → C=Cc1ccnc(O)n1 + O[N+](=O)[O-],reverse of the nitration of the aromatic ring with nitric acid,100,94
NC(=O)c1cc(C(=O)OCS)cc([N+](=O)[O-])c1 + O → NC(=O)c1cccc(C(=O)OCS)c1 + O[N+](=O)[O-],reverse of the nitration of the aromatic ring with nitric acid,117,110
NC(=O)c1cccc(C(=O)OC(S)Cl)c1 + Cl → NC(=O)c1cccc(C(=O)OCS)c1 + ClCl,reverse of the chlorination of a saturated carbon,105,103